# Isomers of C11H14N2O2S2, calculated (gas phase, 298.15 K, from a machine-learned potential, ±0.012 eV)

isomer	relative enthalpy (eV)
O=C(c1cncs1)[C@H]1N[C@H]2CCCS[C@@H]2CO1	0.117
O=C(c1cncs1)[C@H]1N[C@H]2CCCS[C@H]2CO1	0.023
O=C(c1cncs1)[C@H]1N[C@@H]2CCCS[C@@H]2CO1	0.021
O=C(c1cncs1)[C@H]1N[C@@H]2CCCS[C@H]2CO1	0.000